# Tautomers, calculated (gas phase, 298.15 K, from a machine-learned potential, ±0.03 eV)

{"tautomer_a": "C=C(O)Oc1ccc2ccc(C)nc2c1", "tautomer_b": "CC(=O)Oc1ccc2ccc(C)nc2c1", "delta_h_a_to_b_ev": -1.060, "delta_g_a_to_b_ev": -1.081}
{"tautomer_a": "C=C1C=Cc2ccc(OC(C)=O)cc2N1", "tautomer_b": "CC(=O)Oc1ccc2ccc(C)nc2c1", "delta_h_a_to_b_ev": -0.669, "delta_g_a_to_b_ev": -0.688}
{"tautomer_a": "C=C1C=Cc2ccc(OC(=C)O)cc2N1", "tautomer_b": "CC(=O)Oc1ccc2ccc(C)nc2c1", "delta_h_a_to_b_ev": -1.720, "delta_g_a_to_b_ev": -1.759}